## Isomers of C6H8F2O3 (calculated, gas phase, 298.15 K, machine-learned potential, ±0.9 kJ/mol)

isomer: enthalpy above the lowest of these (kJ/mol)
COCC(=O)/C=C(\O)C(F)F: 0
COCC(=O)/C=C(/O)C(F)F: 35